**Effects of one substituent (calculated, isolated molecules, 298.15 K, machine-learned potential, ±1.8 kJ/mol)**

Bond dissociation enthalpy:

| substituent | molecule | product | bond dissociation enthalpy (kJ/mol) |
| --- | --- | --- | --- |
| isopropyl | CC(C)c1cc(-c2ccccc2)no1 | CC(C)c1[c]c(-c2ccccc2)no1 + [H] | 502.5 |
| aminomethyl | NCc1cc(-c2ccccc2)no1 | NCc1[c]c(-c2ccccc2)no1 + [H] | 504.6 |
| vinyl | C=Cc1cc(-c2ccccc2)no1 | C=Cc1[c]c(-c2ccccc2)no1 + [H] | 504.9 |
| dimethylamino | CN(C)c1cc(-c2ccccc2)no1 | CN(C)c1[c]c(-c2ccccc2)no1 + [H] | 505.2 |
| hydroxymethyl | OCc1cc(-c2ccccc2)no1 | OCc1[c]c(-c2ccccc2)no1 + [H] | 505.4 |
| H | c1ccc(-c2ccon2)cc1 | [c]1conc1-c1ccccc1 + [H] | 505.7 |
| cyano | N#Cc1cc(-c2ccccc2)no1 | N#Cc1[c]c(-c2ccccc2)no1 + [H] | 509.5 |
| chloro | Clc1cc(-c2ccccc2)no1 | Clc1[c]c(-c2ccccc2)no1 + [H] | 509.6 |
| trifluoromethyl | FC(F)(F)c1cc(-c2ccccc2)no1 | FC(F)(F)c1[c]c(-c2ccccc2)no1 + [H] | 509.7 |
| acetamido | CC(=O)Nc1cc(-c2ccccc2)no1 | CC(=O)Nc1[c]c(-c2ccccc2)no1 + [H] | 510.6 |
| fluoro | Fc1cc(-c2ccccc2)no1 | Fc1[c]c(-c2ccccc2)no1 + [H] | 511.7 |
| methylsulfonyl | CS(=O)(=O)c1cc(-c2ccccc2)no1 | CS(=O)(=O)c1[c]c(-c2ccccc2)no1 + [H] | 511.8 |

| substituent | molecule | product | bond dissociation enthalpy (kJ/mol) |
| --- | --- | --- | --- |
| 4-cyanophenyl | N#Cc1ccc(C(N)(O)CC(N)=O)cc1 | N#Cc1ccc([C](N)O)cc1 + [CH2]C(N)=O | 304.0 |
| 4-methylphenyl | Cc1ccc(C(N)(O)CC(N)=O)cc1 | Cc1ccc([C](N)O)cc1 + [CH2]C(N)=O | 315.6 |
| 4-fluorophenyl | NC(=O)CC(N)(O)c1ccc(F)cc1 | [CH2]C(N)=O + N[C](O)c1ccc(F)cc1 | 319.3 |
| 4-methoxyphenyl | COc1ccc(C(N)(O)CC(N)=O)cc1 | COc1ccc([C](N)O)cc1 + [CH2]C(N)=O | 320.6 |
| acetoxy | CC(=O)OC(N)(O)CC(N)=O | CC(=O)O[C](N)O + [CH2]C(N)=O | 359.0 |
| H | NC(=O)CC(N)O | [CH2]C(N)=O + N[CH]O | 363.3 |

Proton affinity:

| substituent | molecule | product | proton affinity (kJ/mol) |
| --- | --- | --- | --- |
| trifluoromethyl | FC(F)(F)C1COO1 | FC(F)(F)C1C[OH+]O1 | 700.4 |
| ethynyl | C#CC1COO1 | C#CC1C[OH+]O1 | 731.9 |
| formyl | O=CC1COO1 | O=CC1C[OH+]O1 | 732.5 |
| H | C1COO1 | C1C[OH+]O1 | 734.1 |
| methylthio | CSC1COO1 | CSC1C[OH+]O1 | 745.2 |
| vinyl | C=CC1COO1 | C=CC1C[OH+]O1 | 752.4 |
| methoxy | COC1COO1 | COC1C[OH+]O1 | 752.7 |
| dimethylamino | CN(C)C1COO1 | CN(C)C1C[OH+]O1 | 755.0 |
| isopropyl | CC(C)C1COO1 | CC(C)C1C[OH+]O1 | 759.5 |
| dimethylphosphino | CP(C)C1COO1 | CP(C)C1C[OH+]O1 | 761.9 |
| 2-oxopropyl | CC(=O)CC1COO1 | CC(=O)CC1C[OH+]O1 | 772.8 |
| benzyl | c1ccc(CC2COO2)cc1 | c1ccc(CC2C[OH+]O2)cc1 | 798.0 |